**Deprotonation enthalpies of O=[N+]([O-])c1cccc(CO)c1, computed (isolated molecules, 298.15 K, machine-learned potential, ±0.02 eV)**

{"ion_formed": "O=[N+]([O-])c1cccc(C[O-])c1", "atom": "O", "deprotonation_enthalpy_ev": 15.545}